Calculated vibrations (isolated molecules, harmonic)

**C=C(/C=C/c1ccc(C#N)cc1)c1ccncc1, C16H12N2**

Vibrational wavenumbers, cm⁻¹: 14, 31, 43, 61, 104, 128, 159, 166, 194, 214, 291, 294, 373, 386, 405, 409, 459, 493, 543, 547, 564, 597, 623, 657, 679, 707, 741, 748, 766, 769, 841, 846, 847, 870, 889, 894, 922, 973, 984, 988, 991, 997, 1006, 1007, 1037, 1090, 1103, 1131, 1153, 1197, 1225, 1235, 1241, 1250, 1288, 1324, 1331, 1350, 1354, 1376, 1438, 1440, 1450, 1531, 1546, 1594, 1602, 1637, 1653, 1655, 1680, 2279, 3149, 3157, 3166, 3173, 3174, 3184, 3196, 3198, 3200, 3211, 3212, 3245
Zero-point energy: 146.8 kcal/mol
Entropy at 298.15 K (vibrations below 60 cm^-1 counted as 60): 521.8 J/(mol K)
Rotational constants (GHz): 1.137, 0.161, 0.145

**C=C(/C=C\c1ccc(C#N)cc1)c1ccncc1, C16H12N2**

Vibrational wavenumbers, cm⁻¹: 22, 33, 67, 72, 88, 129, 142, 188, 228, 234, 286, 369, 379, 386, 411, 418, 457, 498, 538, 549, 556, 626, 653, 665, 678, 694, 735, 746, 762, 781, 800, 831, 848, 855, 878, 888, 928, 961, 979, 983, 992, 993, 1004, 1008, 1040, 1090, 1105, 1128, 1139, 1194, 1206, 1224, 1240, 1248, 1255, 1316, 1338, 1346, 1365, 1419, 1435, 1440, 1463, 1530, 1544, 1594, 1599, 1634, 1646, 1658, 1677, 2280, 3146, 3150, 3166, 3171, 3174, 3183, 3194, 3195, 3200, 3210, 3211, 3245
Zero-point energy: 146.9 kcal/mol
Entropy at 298.15 K (vibrations below 60 cm^-1 counted as 60): 513.6 J/(mol K)
Rotational constants (GHz): 0.664, 0.344, 0.268

**Sc1cnc(S)cn1, C4H4N2S2**

Vibrational wavenumbers, cm⁻¹: 82, 199, 203, 208, 306, 317, 362, 410, 505, 548, 642, 771, 815, 898, 911, 918, 945, 1036, 1141, 1171, 1199, 1325, 1332, 1484, 1550, 1596, 2720, 2722, 3183, 3185
Zero-point energy: 46.7 kcal/mol
Entropy at 298.15 K (vibrations below 60 cm^-1 counted as 60): 361.2 J/(mol K)
Rotational constants (GHz): 5.864, 0.721, 0.642

**C[Si](C)(C)C(=O)C1CCC1, C8H16OSi**

Vibrational wavenumbers, cm⁻¹: 18, 50, 92, 112, 131, 138, 164, 169, 172, 198, 201, 214, 286, 313, 391, 564, 612, 632, 681, 704, 711, 723, 765, 774, 789, 835, 866, 870, 887, 912, 942, 962, 994, 1035, 1080, 1148, 1207, 1228, 1251, 1261, 1273, 1280, 1287, 1289, 1295, 1361, 1455, 1460, 1461, 1467, 1470, 1478, 1485, 1492, 1517, 1683, 3026, 3028, 3034, 3051, 3057, 3068, 3078, 3108, 3110, 3111, 3114, 3117, 3118, 3126, 3126, 3142
Zero-point energy: 139.0 kcal/mol
Entropy at 298.15 K (vibrations below 60 cm^-1 counted as 60): 482.9 J/(mol K)
Rotational constants (GHz): 1.860, 0.697, 0.629

**C/N=C(/C)c1ccc(N)cc1, C9H12N2**

Vibrational wavenumbers, cm⁻¹: 50, 84, 150, 156, 194, 221, 272, 279, 287, 374, 392, 415, 452, 512, 592, 599, 612, 655, 682, 746, 832, 837, 848, 941, 957, 977, 1032, 1043, 1077, 1094, 1103, 1130, 1146, 1179, 1201, 1299, 1310, 1327, 1356, 1406, 1438, 1462, 1480, 1489, 1495, 1512, 1557, 1625, 1656, 1673, 1702, 3018, 3038, 3090, 3101, 3111, 3154, 3171, 3172, 3190, 3192, 3571, 3675
Zero-point energy: 122.1 kcal/mol
Entropy at 298.15 K (vibrations below 60 cm^-1 counted as 60): 425.8 J/(mol K)
Rotational constants (GHz): 2.357, 0.669, 0.575

**C/N=C(\C)c1ccc(N)cc1, C9H12N2**

Vibrational wavenumbers, cm⁻¹: 30, 88, 114, 154, 163, 214, 293, 324, 331, 349, 379, 416, 458, 493, 565, 582, 614, 650, 720, 739, 827, 840, 851, 931, 956, 994, 1030, 1038, 1063, 1095, 1099, 1110, 1145, 1162, 1199, 1309, 1326, 1332, 1358, 1403, 1433, 1467, 1482, 1492, 1509, 1526, 1558, 1626, 1654, 1671, 1693, 3011, 3047, 3075, 3109, 3124, 3165, 3169, 3172, 3200, 3213, 3570, 3674
Zero-point energy: 122.1 kcal/mol
Entropy at 298.15 K (vibrations below 60 cm^-1 counted as 60): 427.7 J/(mol K)
Rotational constants (GHz): 3.185, 0.579, 0.493